Isomers of C6H11NO3, computed (gas phase, 298.15 K, ±0.2 kcal/mol)

{"isomer": "NC/C=C/[C@H](O)CC(=O)O", "relative_enthalpy_kcal_per_mol": 0.0}
{"isomer": "NC/C=C\\[C@H](O)CC(=O)O", "relative_enthalpy_kcal_per_mol": 1.7}